Bond strengths of COC1=CCCC1, computed (gas phase, 298.15 K, ±0.4 kcal/mol)

{"bond": "C-O", "radicals_formed": "methyl radical, [CH3] + [O]C1=CCCC1", "bond_dissociation_enthalpy_kcal_per_mol": 59.0}
{"bond": "C-H", "radicals_formed": "COC1=C[CH]CC1 + hydrogen atom, [H]", "bond_dissociation_enthalpy_kcal_per_mol": 85.7}
{"bond": "C-H", "radicals_formed": "COC1=CCC[CH]1 + hydrogen atom, [H]", "bond_dissociation_enthalpy_kcal_per_mol": 86.9}
{"bond": "C-H", "radicals_formed": "COC1=CC[CH]C1 + hydrogen atom, [H]", "bond_dissociation_enthalpy_kcal_per_mol": 96.9}
{"bond": "C-H", "radicals_formed": "[CH2]OC1=CCCC1 + hydrogen atom, [H]", "bond_dissociation_enthalpy_kcal_per_mol": 98.5}
{"bond": "C-O", "radicals_formed": "methoxy radical, C[O] + [C]1=CCCC1", "bond_dissociation_enthalpy_kcal_per_mol": 105.5}
{"bond": "C-H", "radicals_formed": "COC1=[C]CCC1 + hydrogen atom, [H]", "bond_dissociation_enthalpy_kcal_per_mol": 115.2}